Proton affinities of CC(C)CNCC(F)(F)F, computed (gas phase, 298.15 K, machine-learned potential, ±0.5 kcal/mol)

ion formed: atom, proton affinity (kcal/mol)
- CC(C)C[NH2+]CC(F)(F)F: N, 216.4